Heats of reaction, calculated (gas phase, 298.15 K, ±3 kJ/mol)

{"reaction": "COC(C)(O)C(F)F + ClCl → CC(O)(OCCl)C(F)F + Cl", "heat_of_reaction_kj_per_mol": -129.0}
{"reaction": "CC(C)(C)C=CC=NC(=O)O + CO → COC(=O)N=CC=CC(C)(C)C + O", "heat_of_reaction_kj_per_mol": -20.7}
{"reaction": "C=CC=C(C)C(=O)c1cccs1 + Cl → CC(=CC(C)Cl)C(=O)c1cccs1", "heat_of_reaction_kj_per_mol": -53.1}
{"reaction": "CC(C)COCF + C → CC + CCCOCF", "heat_of_reaction_kj_per_mol": 18.6}